## Calculated bond dissociation enthalpies (isolated molecules, 298.15 K, machine-learned potential, ±0.5 kcal/mol)

### CC(=O)Nc1ccc(Cl)nc1

bond: radicals formed, bond dissociation enthalpy (kcal/mol)
- C-C: [CH3] + O=[C]Nc1ccc(Cl)nc1, 88.9
- C-N: C[C]=O + [NH]c1ccc(Cl)nc1, 83.2
- C-N: CC([NH])=O + Clc1cc[c]cn1, 110.7
- C-Cl: CC(=O)Nc1cc[c]nc1 + [Cl], 93.7
- C-H: [CH2]C(=O)Nc1ccc(Cl)nc1 + [H], 98.0
- N-H: CC(=O)[N]c1ccc(Cl)nc1 + [H], 96.8
- C-H: CC(=O)Nc1[c]cc(Cl)nc1 + [H], 113.3
- C-H: CC(=O)Nc1c[c]c(Cl)nc1 + [H], 114.3
- C-H: CC(=O)Nc1[c]nc(Cl)cc1 + [H], 107.0

### CCC=CCC(C)C

- C-C: [CH3] + [CH2]C=CCC(C)C, 74.9
- C-C: [CH2]C + [CH]=CCC(C)C, 100.3
- C-C: [CH]=CCC + [CH2]C(C)C, 101.5
- C-C: [CH2]C=CCC + C[CH]C, 73.4
- C-C: C[CH]CC=CCC + [CH3], 88.9
- C-H: [CH2]CC=CCC(C)C + [H], 101.5
- C-H: C[CH]C=CCC(C)C + [H], 84.8
- C-H: CC[C]=CCC(C)C + [H], 108.3
- C-H: CCC=[C]CC(C)C + [H], 108.2
- C-H: CCC=C[CH]C(C)C + [H], 85.9
- C-H: CCC=CC[C](C)C + [H], 97.3
- C-H: [CH2]C(C)CC=CCC + [H], 101.6

### NCC1CCC(=O)C(C(N)=O)C1

- C-N: [NH2] + [CH2]C1CCC(=O)C(C(N)=O)C1, 86.2
- C-C: [CH2]N + NC(=O)C1C[CH]CCC1=O, 82.3
- C-C: NCC1C[CH]C(=O)CC1 + N[C]=O, 79.6
- C-N: NCC1CCC(=O)C([C]=O)C1 + [NH2], 102.5
- N-H: [NH]CC1CCC(=O)C(C(N)=O)C1 + [H], 99.5
- C-H: N[CH]C1CCC(=O)C(C(N)=O)C1 + [H], 92.3
- C-H: NC[C]1CCC(=O)C(C(N)=O)C1 + [H], 96.4
- C-H: NCC1[CH]CC(=O)C(C(N)=O)C1 + [H], 99.2
- C-H: NCC1C[CH]C(=O)C(C(N)=O)C1 + [H], 91.1
- C-H: NCC1CCC(=O)[C](C(N)=O)C1 + [H], 86.3
- N-H: [NH]C(=O)C1CC(CN)CCC1=O + [H], 113.5
- C-H: NCC1[CH]C(C(N)=O)C(=O)CC1 + [H], 99.7

### C#CC1CCCNCC1

- C-C: [C]#C + [CH]1CCCNCC1, 121.2
- C-H: [C]#CC1CCCNCC1 + [H], 133.0
- C-H: C#C[C]1CCCNCC1 + [H], 84.2
- C-H: C#CC1[CH]CCNCC1 + [H], 97.1
- C-H: C#CC1C[CH]CNCC1 + [H], 95.7
- C-H: C#CC1CC[CH]NCC1 + [H], 89.4
- N-H: C#CC1CCC[N]CC1 + [H], 93.9
- C-H: C#CC1C[CH]NCCC1 + [H], 89.1
- C-H: C#CC1[CH]CNCCC1 + [H], 97.6

### OCc1cncc(F)c1

- C-O: [OH] + [CH2]c1cncc(F)c1, 81.2
- C-C: [CH2]O + Fc1c[c]cnc1, 99.5
- C-F: OCc1c[c]cnc1 + [F], 125.4
- O-H: [O]Cc1cncc(F)c1 + [H], 105.4
- C-H: O[CH]c1cncc(F)c1 + [H], 82.5
- C-H: OCc1[c]ncc(F)c1 + [H], 107.8
- C-H: OCc1cn[c]c(F)c1 + [H], 108.3
- C-H: OCc1[c]c(F)cnc1 + [H], 115.5